# Bond strengths of CC(C)CC(O)CBr, computed (gas phase, 298.15 K, machine-learned potential, ±0.5 kcal/mol)

{"bond": "C-Br", "radicals_formed": "[CH2]C(O)CC(C)C + bromine atom ([Br])", "bond_dissociation_enthalpy_kcal_per_mol": 72.2}
{"bond": "C-C", "radicals_formed": "[CH2]C(C)C + O[CH]CBr", "bond_dissociation_enthalpy_kcal_per_mol": 82.9}
{"bond": "C-C", "radicals_formed": "CC(C)C[CH]O + [CH2]Br", "bond_dissociation_enthalpy_kcal_per_mol": 87.3}
{"bond": "C-C", "radicals_formed": "methyl radical ([CH3]) + C[CH]CC(O)CBr", "bond_dissociation_enthalpy_kcal_per_mol": 87.6}
{"bond": "C-C", "radicals_formed": "isopropyl radical (C[CH]C) + [CH2]C(O)CBr", "bond_dissociation_enthalpy_kcal_per_mol": 87.7}
{"bond": "C-H", "radicals_formed": "CC(C)C[C](O)CBr + hydrogen atom ([H])", "bond_dissociation_enthalpy_kcal_per_mol": 89.2}
{"bond": "C-O", "radicals_formed": "CC(C)C[CH]CBr + hydroxyl radical ([OH])", "bond_dissociation_enthalpy_kcal_per_mol": 92.3}
{"bond": "C-H", "radicals_formed": "C[C](C)CC(O)CBr + hydrogen atom ([H])", "bond_dissociation_enthalpy_kcal_per_mol": 95.8}
{"bond": "C-H", "radicals_formed": "CC(C)[CH]C(O)CBr + hydrogen atom ([H])", "bond_dissociation_enthalpy_kcal_per_mol": 99.7}
{"bond": "C-H", "radicals_formed": "CC(C)CC(O)[CH]Br + hydrogen atom ([H])", "bond_dissociation_enthalpy_kcal_per_mol": 100.0}
{"bond": "C-H", "radicals_formed": "[CH2]C(C)CC(O)CBr + hydrogen atom ([H])", "bond_dissociation_enthalpy_kcal_per_mol": 101.6}
{"bond": "O-H", "radicals_formed": "CC(C)CC([O])CBr + hydrogen atom ([H])", "bond_dissociation_enthalpy_kcal_per_mol": 106.8}